## Geometry and vibrations (computed, gas phase, Å, at the energy minimum)

### Nc1ccc(-c2ccc[nH]2)cc1, C10H10N2

Harmonic vibrations (cm^-1): 57, 77, 121, 204, 270, 316, 342, 380, 415, 445, 493, 525, 612, 625, 648, 651, 679, 718, 737, 802, 827, 834, 848, 875, 895, 934, 950, 971, 1030, 1049, 1067, 1092, 1126, 1146, 1148, 1200, 1272, 1306, 1316, 1327, 1356, 1439, 1448, 1483, 1501, 1553, 1617, 1632, 1659, 1677, 3166, 3172, 3182, 3194, 3245, 3258, 3276, 3563, 3664, 3681
Zero-point energy: 473.1 kJ/mol
Entropy at 298.15 K (vibrations below 60 cm^-1 counted as 60): 409.6 J/(mol K)
Rotational constants (GHz): 3.498, 0.481, 0.429

22
C10H10N2
H -0.780 1.759 2.708
N -0.884 0.853 -2.218
C 0.025 -0.231 2.737
H -1.648 1.342 -1.790
H 0.656 -0.999 4.504
C 0.006 0.061 -1.537
H 0.821 -2.199 2.412
C -0.435 0.926 2.108
N -0.023 -0.358 4.129
C 0.394 -0.091 -3.760
H -1.276 1.299 -4.268
C 0.818 -0.535 -2.479
C 0.457 -1.189 0.560
H 0.787 -2.027 -0.039
H -0.760 1.950 0.268
H 0.821 -0.357 -4.711
C -0.665 0.761 -3.567
H 1.646 -1.188 -2.264
C 0.003 -0.032 -0.080
H 0.001 0.520 4.620
C 0.473 -1.288 1.941
C -0.438 1.023 0.724

### CC(=O)Nc1nc(N)c([Si](C)(C)C)nc1F, C9H15FN4OSi

Harmonic vibrations (cm^-1): 9, 29, 43, 87, 91, 117, 136, 153, 159, 169, 181, 188, 199, 221, 235, 257, 271, 284, 325, 335, 366, 440, 477, 484, 492, 524, 560, 589, 624, 637, 676, 683, 686, 698, 710, 720, 757, 765, 780, 800, 842, 863, 867, 869, 927, 1030, 1066, 1122, 1140, 1180, 1237, 1289, 1291, 1298, 1314, 1379, 1416, 1432, 1455, 1457, 1458, 1461, 1464, 1469, 1476, 1481, 1483, 1530, 1612, 1628, 1653, 1769, 3024, 3027, 3034, 3069, 3098, 3110, 3112, 3116, 3117, 3129, 3147, 3178, 3576, 3600, 3688
Zero-point energy: 633.6 kJ/mol
Entropy at 298.15 K (vibrations below 60 cm^-1 counted as 60): 578.8 J/(mol K)
Rotational constants (GHz): 0.974, 0.251, 0.213

31
C9H15FN4OSi
H -3.501 -0.180 0.690
H -2.942 0.516 2.219
H 1.507 3.391 -2.196
H 2.784 2.958 -1.088
N 2.278 0.735 -2.683
H -1.380 1.514 1.341
H -0.316 2.631 0.674
C -1.829 -3.117 0.937
N 0.862 1.219 -0.851
C 2.882 1.955 -2.978
H 0.360 -1.966 3.050
C 0.998 -0.992 -1.635
C -0.538 -1.349 3.100
H -3.773 -1.021 2.211
C 0.007 0.747 0.068
H -2.378 -3.127 -0.004
H 2.578 -0.002 -3.303
H 3.165 3.977 -2.508
Si -1.456 -1.379 1.476
C 2.566 3.154 -2.135
O 3.650 1.994 -3.915
H -0.232 -0.334 3.358
N -0.459 1.682 0.974
H -2.429 -3.630 1.690
C 1.379 0.357 -1.707
H -1.164 -1.730 3.909
F 1.523 -1.841 -2.534
C -0.357 -0.606 0.153
H -0.908 -3.678 0.786
N 0.177 -1.461 -0.756
C -3.055 -0.414 1.657